A distorted molecule: calculated positions (Å), relaxed positions (Å), forces (eV/Å, ±0.009) and work on the way back, half of force times distance (eV); atoms in the order of the SMILES, hydrogens last

FCC[C@H](Br)[C@H]1CO1:

atom x y z x0 y0 z0 Fx Fy Fz work
F1 0.03 -2.25 1.60 0.08 -2.30 1.61 0.33 -0.56 0.76 0.03
C2 0.48 -1.08 2.20 0.47 -1.06 2.11 3.56 0.26 -5.71 0.24
C3 -0.02 -0.01 1.25 -0.09 0.02 1.22 -3.35 2.76 0.43 0.15
C4 0.39 -0.05 -0.22 0.37 -0.07 -0.22 -0.35 -2.26 -0.65 0.03
Br5 2.30 0.16 -0.33 2.30 0.24 -0.36 0.61 0.20 -0.21 0.01
C6 -0.28 0.98 -1.15 -0.31 0.95 -1.09 1.50 -1.64 2.60 0.08
C7 -0.69 0.66 -2.46 -0.66 0.64 -2.47 1.11 -2.14 -4.46 0.06
O8 -1.60 0.69 -1.43 -1.65 0.63 -1.43 -2.28 -0.68 0.37 0.08
H9 0.12 -0.96 3.12 0.08 -0.98 3.12 -1.54 0.22 3.79 0.03
H10 1.66 -1.03 2.18 1.56 -1.04 2.13 -2.17 -0.47 0.31 0.10
H11 -1.22 -0.09 1.21 -1.18 -0.05 1.21 2.55 0.08 0.22 0.05
H12 0.16 1.04 1.68 0.18 0.99 1.64 -0.05 -1.55 -0.59 0.05
H13 0.21 -1.13 -0.60 0.20 -1.07 -0.62 0.19 1.98 0.39 0.05
H14 -0.13 1.96 -0.84 -0.14 1.99 -0.81 0.53 2.10 0.42 0.04
H15 -0.35 -0.40 -2.92 -0.41 -0.33 -2.87 -0.99 2.25 1.22 0.14
H16 -0.85 1.41 -3.29 -0.77 1.44 -3.18 0.35 -0.56 1.10 0.07

Sum of the work: 1.20 eV. Energy above the relaxed shape: 1.26 eV